## Bond dissociation enthalpy by substituent, calculated (isolated molecules, 298.15 K, ±0.5 kcal/mol)

substituent      molecule                      product                               bond dissociation enthalpy (kcal/mol)
tert-butyl       COC(=O)c1ccc(C(C)(C)C)o1      COC(=O)c1c[c]c(C(C)(C)C)o1 + [H]      119.8
phenyl           COC(=O)c1ccc(-c2ccccc2)o1     COC(=O)c1c[c]c(-c2ccccc2)o1 + [H]     119.8
isopropyl        COC(=O)c1ccc(C(C)C)o1         COC(=O)c1c[c]c(C(C)C)o1 + [H]         119.9
aminomethyl      COC(=O)c1ccc(CN)o1            COC(=O)c1c[c]c(CN)o1 + [H]            120.0
ethyl            CCc1ccc(C(=O)OC)o1            CCc1[c]cc(C(=O)OC)o1 + [H]            120.1
methyl           COC(=O)c1ccc(C)o1             COC(=O)c1c[c]c(C)o1 + [H]             120.1
vinyl            C=Cc1ccc(C(=O)OC)o1           C=Cc1[c]cc(C(=O)OC)o1 + [H]           120.2
hydroxymethyl    COC(=O)c1ccc(CO)o1            COC(=O)c1c[c]c(CO)o1 + [H]            120.3
H                COC(=O)c1ccco1                COC(=O)c1c[c]co1 + [H]                120.3
cyclopropyl      COC(=O)c1ccc(C2CC2)o1         COC(=O)c1c[c]c(C2CC2)o1 + [H]         120.3
dimethylamino    COC(=O)c1ccc(N(C)C)o1         COC(=O)c1c[c]c(N(C)C)o1 + [H]         120.4
mercapto         COC(=O)c1ccc(S)o1             COC(=O)c1c[c]c(S)o1 + [H]             120.5
methylthio       COC(=O)c1ccc(SC)o1            COC(=O)c1c[c]c(SC)o1 + [H]            120.6
benzyl           COC(=O)c1ccc(Cc2ccccc2)o1     COC(=O)c1c[c]c(Cc2ccccc2)o1 + [H]     120.7
ethynyl          C#Cc1ccc(C(=O)OC)o1           C#Cc1[c]cc(C(=O)OC)o1 + [H]           120.8
amino            COC(=O)c1ccc(N)o1             COC(=O)c1c[c]c(N)o1 + [H]             120.8
methoxy          COC(=O)c1ccc(OC)o1            COC(=O)c1c[c]c(OC)o1 + [H]            121.0
acetoxy          COC(=O)c1ccc(OC(C)=O)o1       COC(=O)c1c[c]c(OC(C)=O)o1 + [H]       121.2
methoxycarbonyl  COC(=O)c1ccc(C(=O)OC)o1       COC(=O)c1[c]cc(C(=O)OC)o1 + [H]       121.2
carboxy          COC(=O)c1ccc(C(=O)O)o1        COC(=O)c1c[c]c(C(=O)O)o1 + [H]        121.2
acetyl           COC(=O)c1ccc(C(C)=O)o1        COC(=O)c1c[c]c(C(C)=O)o1 + [H]        121.3
cyano            COC(=O)c1ccc(C#N)o1           COC(=O)c1c[c]c(C#N)o1 + [H]           121.3
formyl           COC(=O)c1ccc(C=O)o1           COC(=O)c1c[c]c(C=O)o1 + [H]           121.4
bromo            COC(=O)c1ccc(Br)o1            COC(=O)c1c[c]c(Br)o1 + [H]            121.4
trifluoromethyl  COC(=O)c1ccc(C(F)(F)F)o1      COC(=O)c1c[c]c(C(F)(F)F)o1 + [H]      121.5
chloro           COC(=O)c1ccc(Cl)o1            COC(=O)c1c[c]c(Cl)o1 + [H]            121.6
carbamoyl        COC(=O)c1ccc(C(N)=O)o1        COC(=O)c1c[c]c(C(N)=O)o1 + [H]        121.6
acetamido        COC(=O)c1ccc(NC(C)=O)o1       COC(=O)c1c[c]c(NC(C)=O)o1 + [H]       121.8
hydroxy          COC(=O)c1ccc(O)o1             COC(=O)c1c[c]c(O)o1 + [H]             121.9
methylsulfonyl   COC(=O)c1ccc(S(C)(=O)=O)o1    COC(=O)c1c[c]c(S(C)(=O)=O)o1 + [H]    122.0
fluoro           COC(=O)c1ccc(F)o1             COC(=O)c1c[c]c(F)o1 + [H]             122.3
nitro            COC(=O)c1ccc([N+](=O)[O-])o1  COC(=O)c1c[c]c([N+](=O)[O-])o1 + [H]  122.4

substituent      molecule                      product                               bond dissociation enthalpy (kcal/mol)
dimethylamino    CN(C)c1cccnc1C(F)(F)F         CN(C)c1c[c]cnc1C(F)(F)F + [H]         112.6
methoxy          COc1cccnc1C(F)(F)F            COc1c[c]cnc1C(F)(F)F + [H]            113.1
tert-butyl       CC(C)(C)c1cccnc1C(F)(F)F      CC(C)(C)c1c[c]cnc1C(F)(F)F + [H]      113.2
amino            Nc1cccnc1C(F)(F)F             Nc1c[c]cnc1C(F)(F)F + [H]             113.3
isopropyl        CC(C)c1cccnc1C(F)(F)F         CC(C)c1c[c]cnc1C(F)(F)F + [H]         113.4
benzyl           FC(F)(F)c1ncccc1Cc1ccccc1     FC(F)(F)c1nc[c]cc1Cc1ccccc1 + [H]     113.4
cyclopropyl      FC(F)(F)c1ncccc1C1CC1         FC(F)(F)c1nc[c]cc1C1CC1 + [H]         113.4
methylthio       CSc1cccnc1C(F)(F)F            CSc1c[c]cnc1C(F)(F)F + [H]            113.4
acetamido        CC(=O)Nc1cccnc1C(F)(F)F       CC(=O)Nc1c[c]cnc1C(F)(F)F + [H]       113.4
ethyl            CCc1cccnc1C(F)(F)F            CCc1c[c]cnc1C(F)(F)F + [H]            113.5
phenyl           FC(F)(F)c1ncccc1-c1ccccc1     FC(F)(F)c1nc[c]cc1-c1ccccc1 + [H]     113.5
hydroxy          Oc1cccnc1C(F)(F)F             Oc1c[c]cnc1C(F)(F)F + [H]             113.5
aminomethyl      NCc1cccnc1C(F)(F)F            NCc1c[c]cnc1C(F)(F)F + [H]            113.5
methyl           Cc1cccnc1C(F)(F)F             Cc1c[c]cnc1C(F)(F)F + [H]             113.5
vinyl            C=Cc1cccnc1C(F)(F)F           C=Cc1c[c]cnc1C(F)(F)F + [H]           113.6
acetoxy          CC(=O)Oc1cccnc1C(F)(F)F       CC(=O)Oc1c[c]cnc1C(F)(F)F + [H]       113.7
hydroxymethyl    OCc1cccnc1C(F)(F)F            OCc1c[c]cnc1C(F)(F)F + [H]            113.7
mercapto         FC(F)(F)c1ncccc1S             FC(F)(F)c1nc[c]cc1S + [H]             113.7
bromo            FC(F)(F)c1ncccc1Br            FC(F)(F)c1nc[c]cc1Br + [H]            113.7
fluoro           Fc1cccnc1C(F)(F)F             Fc1c[c]cnc1C(F)(F)F + [H]             113.7
chloro           FC(F)(F)c1ncccc1Cl            FC(F)(F)c1nc[c]cc1Cl + [H]            113.8
ethynyl          C#Cc1cccnc1C(F)(F)F           C#Cc1c[c]cnc1C(F)(F)F + [H]           113.9
H                FC(F)(F)c1ccccn1              FC(F)(F)c1cc[c]cn1 + [H]              113.9
acetyl           CC(=O)c1cccnc1C(F)(F)F        CC(=O)c1c[c]cnc1C(F)(F)F + [H]        113.9
formyl           O=Cc1cccnc1C(F)(F)F           O=Cc1c[c]cnc1C(F)(F)F + [H]           114.0
carbamoyl        NC(=O)c1cccnc1C(F)(F)F        NC(=O)c1c[c]cnc1C(F)(F)F + [H]        114.0
methoxycarbonyl  COC(=O)c1cccnc1C(F)(F)F       COC(=O)c1c[c]cnc1C(F)(F)F + [H]       114.1
carboxy          O=C(O)c1cccnc1C(F)(F)F        O=C(O)c1c[c]cnc1C(F)(F)F + [H]        114.2
methylsulfonyl   CS(=O)(=O)c1cccnc1C(F)(F)F    CS(=O)(=O)c1c[c]cnc1C(F)(F)F + [H]    114.3
trifluoromethyl  FC(F)(F)c1cccnc1C(F)(F)F      FC(F)(F)c1c[c]cnc1C(F)(F)F + [H]      114.4
cyano            N#Cc1cccnc1C(F)(F)F           N#Cc1c[c]cnc1C(F)(F)F + [H]           114.5
nitro            O=[N+]([O-])c1cccnc1C(F)(F)F  O=[N+]([O-])c1c[c]cnc1C(F)(F)F + [H]  114.6

substituent    molecule                    product                               bond dissociation enthalpy (kcal/mol)
isopropyl      CC(=O)OC(COc1ccccc1)C(C)C   [CH2]C(=O)OC(COc1ccccc1)C(C)C + [H]   98.5
methyl         CC(=O)OC(C)COc1ccccc1       [CH2]C(=O)OC(C)COc1ccccc1 + [H]       98.5
acetyl         CC(=O)OC(COc1ccccc1)C(C)=O  [CH2]C(=O)OC(COc1ccccc1)C(C)=O + [H]  98.5
H              CC(=O)OCCOc1ccccc1          [CH2]C(=O)OCCOc1ccccc1 + [H]          98.6
bromo          CC(=O)OC(Br)COc1ccccc1      [CH2]C(=O)OC(Br)COc1ccccc1 + [H]      98.6
methoxymethyl  COCC(COc1ccccc1)OC(C)=O     [CH2]C(=O)OC(COC)COc1ccccc1 + [H]     98.6
fluoro         CC(=O)OC(F)COc1ccccc1       [CH2]C(=O)OC(F)COc1ccccc1 + [H]       98.6
methylthio     CSC(COc1ccccc1)OC(C)=O      [CH2]C(=O)OC(COc1ccccc1)SC + [H]      98.7